# Computed geometry of CN[C@@H]1CNC[C@@H](/C=N\O)[C@@H]1O, C7H15N3O2 (gas phase, Å, at the energy minimum)

27
CN[C@@H]1CNC[C@@H](/C=N\O)[C@@H]1O C7H15N3O2
H 0.23 0.26 1.81
N -0.72 1.65 0.03
H -1.13 2.57 -0.04
C -1.36 0.74 -0.91
O 1.17 -2.00 -0.42
C -1.48 -1.67 -1.57
H 3.14 0.13 2.14
C 2.16 0.53 2.40
H 2.39 0.35 -0.10
C 0.72 1.72 -0.20
O -3.36 -1.59 -0.41
H 1.94 0.25 3.43
H -4.20 -2.05 -0.46
H -1.14 -0.95 0.38
H 0.96 1.98 -1.24
H 2.22 1.63 2.35
H 1.23 -1.98 0.54
H 1.15 2.48 0.45
N 1.16 -0.05 1.52
H -2.44 0.77 -0.77
N -2.67 -2.13 -1.51
C -0.86 -0.68 -0.64
H 0.94 -0.54 -1.80
H -1.14 1.00 -1.95
H -0.90 -2.07 -2.40
C 0.67 -0.72 -0.76
C 1.32 0.35 0.12

Rotational constants (GHz): 1.517, 0.607, 0.531